Tautomers (computed, isolated molecules, 298.15 K, machine-learned potential, ±0.5 kcal/mol)

| tautomer A | tautomer B | ΔH (A to B) (kcal/mol) | ΔG (A to B) (kcal/mol) |
| --- | --- | --- | --- |
| C1Cc2n[nH]nc2C1 | C1Cc2nn[nH]c2C1 | 4.8 | 4.7 |
| OC=COc1cccc(Cc2ccccc2)c1 | O=CCOc1cccc(Cc2ccccc2)c1 | -5.4 | -5.4 |
| OC=C1CCCC(Cc2ccccc2)N1 | O=CC1CCCC(Cc2ccccc2)N1 | -4.4 | -3.9 |
| NC(O)=CS(=O)(=O)NCF | NC(=O)CS(=O)(=O)NCF | -13.7 | -14.0 |
| N=C(O)CS(=O)(=O)NCF | NC(=O)CS(=O)(=O)NCF | -14.6 | -14.7 |
| [O-][N+](O)=COC(O)=COc1ccccc1 | O=C(COc1ccccc1)OC[N+](=O)[O-] | -39.0 | -38.2 |
| O=C(COc1ccccc1)OC=[N+]([O-])O | O=C(COc1ccccc1)OC[N+](=O)[O-] | -16.9 | -16.6 |
| O=[N+]([O-])COC(O)=COc1ccccc1 | O=C(COc1ccccc1)OC[N+](=O)[O-] | -23.6 | -23.2 |
| N=C(C(O)OCO)[N+](=O)[O-] | NC(C(=O)OCO)[N+](=O)[O-] | -24.2 | -24.9 |
| NC(=C(O)OCO)[N+](=O)[O-] | NC(C(=O)OCO)[N+](=O)[O-] | -13.3 | -13.9 |
| NC(C(=O)OCO)=[N+]([O-])O | NC(C(=O)OCO)[N+](=O)[O-] | -4.6 | -5.7 |
| CC(CF)OC(O)=CC=C(O)O | CC(CF)OC(=O)CCC(=O)O | -46.6 | -47.2 |
| CC(CF)OC(=O)CC=C(O)O | CC(CF)OC(=O)CCC(=O)O | -22.6 | -23.2 |
| CC(CF)OC(O)=CCC(=O)O | CC(CF)OC(=O)CCC(=O)O | -25.0 | -25.5 |
| COC(C)(C)C=[N+]([O-])O | COC(C)(C)C[N+](=O)[O-] | -12.3 | -12.2 |